Computed geometry (gas phase, Å, at the energy minimum)

14
C6H5NO2
H -3.6345 -2.2833 0.6397
C -0.0033 -0.1754 -0.2393
H -1.2515 0.0553 1.4626
H 2.2036 0.5697 -1.5924
N 3.8013 2.8743 -0.0130
H 0.8497 1.3537 1.0513
C 0.9831 0.8169 0.1206
O -3.0434 -1.6037 0.9875
C -1.0691 -0.4518 0.5257
C 3.0117 2.0748 -0.2958
C 2.0449 1.0904 -0.6581
H 0.1227 -0.7188 -1.1685
C -2.0416 -1.4760 0.0958
O -1.9737 -2.1260 -0.9159
SMILES: N#C/C=C/C=C/C(=O)O

14
C6H5NO2
C 0.1682 -0.0300 0.6496
H 0.3833 0.0425 -1.5163
C -1.1721 -0.0046 0.7611
H -3.9464 0.1283 -0.7144
C 3.0680 -0.0884 0.5748
O -1.8430 0.0895 -1.5492
H 0.7438 -0.0760 1.5668
C -2.1150 0.0597 -0.3739
N 3.7178 -0.1365 1.5334
C 0.9262 -0.0016 -0.5853
H 2.8098 -0.0076 -1.5473
C 2.2726 -0.0293 -0.6111
H -1.6259 -0.0297 1.7404
O -3.3873 0.0835 0.0715
SMILES: N#C/C=C\C=C/C(=O)O

30
C11H10N4O4S
C 0.3389 1.2795 0.1381
C -0.9781 1.2537 0.6086
H -0.0351 -3.9212 -2.6308
O 2.8595 0.7864 0.2924
C -1.8976 2.0877 -0.0111
C -2.7649 0.1067 3.5891
H -3.3711 0.7569 4.2074
H 1.6788 2.1658 -1.2766
H 0.5664 -1.5812 0.9197
H -2.1882 3.5245 -1.5818
H -3.3607 -0.6977 3.1672
C 1.4880 -1.6790 -0.8751
H -1.9383 -0.3116 4.1557
N 1.3819 -1.2043 0.4399
H -2.9223 2.1149 0.3272
N -0.2323 2.9033 -1.5381
C 0.6808 -3.1445 -2.3984
C -1.4447 0.3276 1.6880
H 3.1819 -0.5020 -1.5376
O -1.1628 -0.8437 1.7485
N 0.6023 -2.6273 -1.1731
H 3.1195 -1.5695 -3.7976
C 2.4482 -1.2486 -1.7890
S 1.6442 0.3497 0.8902
C 0.6582 2.1203 -0.9243
N 1.5319 -2.8078 -3.3618
C -1.4816 2.8786 -1.0778
O 1.4457 0.3902 2.2963
O -2.2582 0.9464 2.5370
C 2.4097 -1.8539 -3.0322
SMILES: COC(=O)c1ccncc1S(=O)(=O)Nc1ccncn1